Computed proton affinities (isolated molecules, 298.15 K, from a machine-learned potential, ±2 kJ/mol)

COC1CCCC(N[N+](=O)[O-])C1:

ion formed,atom,proton affinity (kJ/mol)
COC1CCCC([NH2+][N+](=O)[O-])C1,N,859.0
C[OH+]C1CCCC(N[N+](=O)[O-])C1,O,841.9

COc1ccncc1S:

ion formed,atom,proton affinity (kJ/mol)
COc1cc[nH+]cc1S,N,957.4
COc1ccncc1[SH2+],S,796.1
C[OH+]c1ccncc1S,O,770.0